# Calculated binding of pairs of molecules (isolated molecules, best geometry found, against the relaxed molecules far apart, ±0.4 kJ/mol)

pair: interaction energy (kJ/mol)
Cl[C@@H]1C=CCC1 with benzene, c1ccccc1: -16.8
O=C(O)/C=C/Cl with methanethiol, CS: -30.9

25
Cl[C@@H]1C=CCC1 and c1ccccc1, interaction energy -16.8 kJ/mol
Cl 2.064 1.137 -1.143
C 1.032 -0.282 -0.665
C 1.887 -1.507 -0.604
C 1.695 -2.280 -1.675
C 0.677 -1.694 -2.615
C 0.009 -0.613 -1.751
H 0.587 0.019 0.277
H 2.604 -1.678 0.185
H 2.232 -3.195 -1.879
H -0.038 -2.431 -2.980
H 1.175 -1.266 -3.488
H -0.307 0.268 -2.303
H -0.865 -1.037 -1.253
C -1.802 0.060 1.909
C -0.722 0.386 2.724
C 0.015 1.541 2.475
C -0.326 2.368 1.410
C -1.406 2.042 0.595
C -2.144 0.889 0.845
H -2.374 -0.837 2.102
H -0.455 -0.258 3.550
H 0.856 1.792 3.106
H 0.254 3.256 1.207
H -1.666 2.681 -0.237
H -2.983 0.637 0.211

15
O=C(O)/C=C/Cl and CS, interaction energy -30.9 kJ/mol
O 0.948 -0.790 -0.137
C -0.248 -0.943 -0.035
O -1.137 0.042 -0.195
C -0.858 -2.248 0.283
C -2.177 -2.394 0.400
Cl -2.908 -3.901 0.769
H -0.645 0.861 -0.412
H -0.173 -3.070 0.416
H -2.871 -1.580 0.270
C 1.914 2.366 0.214
S 0.583 2.707 -0.967
H 2.021 1.295 0.352
H 1.614 2.830 1.150
H 2.842 2.814 -0.122
H 1.095 2.010 -1.987